# Proton affinities of CC(C)N1CCOC(Cl)C1, calculated (isolated molecules, 298.15 K, from a machine-learned potential, ±0.5 kcal/mol)

ion formed	atom	proton affinity (kcal/mol)
CC(C)[NH+]1CCOC(Cl)C1	N	228.5
CC(C)N1CC[OH+]C(Cl)C1	O	190.3